# Torsional energies (calculated, isolated molecules, the rest relaxed at each angle, atoms numbered as in the SMILES, hydrogens last, machine-learned potential, ±0.004 eV)

## C=Cc1cccc(-c2ccc(Cl)cc2)c1

| C1-C2-C3-C4 angle (degrees) | torsional energy (eV) |
| --- | --- |
| 0 | 0.000 |
| 30 | 0.012 |
| 60 | 0.089 |
| 90 | 0.153 |
| 120 | 0.085 |
| 150 | 0.010 |
| 180 | 0.000 |
| 210 | 0.010 |
| 240 | 0.085 |
| 270 | 0.153 |
| 300 | 0.089 |
| 330 | 0.012 |

## C=C(C)[C@@H]1C[C@@H]1Br

| C1-C2-C4-C5 angle (degrees) | torsional energy (eV) |
| --- | --- |
| 0 | 0.038 |
| 30 | 0.104 |
| 60 | 0.185 |
| 90 | 0.165 |
| 120 | 0.107 |
| 150 | 0.109 |
| 180 | 0.059 |
| 210 | 0.090 |
| 240 | 0.158 |
| 270 | 0.250 |
| 300 | 0.116 |
| 330 | 0.000 |

## FC(F)(F)c1ccc([C@@H]2CCC=C[C@@H]2Br)cc1

| F1-C2-C5-C6 angle (degrees) | torsional energy (eV) |
| --- | --- |
| 0 | 0.001 |
| 30 | 0.000 |
| 60 | 0.002 |
| 90 | 0.002 |
| 120 | 0.001 |
| 150 | 0.000 |
| 180 | 0.002 |
| 210 | 0.002 |
| 240 | 0.001 |
| 270 | 0.000 |
| 300 | 0.002 |
| 330 | 0.002 |

## CC[C@@H](Br)C1CC1

| C1-C2-C3-Br4 angle (degrees) | torsional energy (eV) |
| --- | --- |
| 0 | 0.251 |
| 30 | 0.121 |
| 60 | 0.000 |
| 90 | 0.074 |
| 120 | 0.163 |
| 150 | 0.075 |
| 180 | 0.021 |
| 210 | 0.148 |
| 240 | 0.233 |
| 270 | 0.085 |
| 300 | 0.026 |
| 330 | 0.157 |

## CC(=N)CC#N

| C1-C2-C4-C5 angle (degrees) | torsional energy (eV) |
| --- | --- |
| 0 | 0.098 |
| 30 | 0.073 |
| 60 | 0.059 |
| 90 | 0.099 |
| 120 | 0.120 |
| 150 | 0.050 |
| 180 | 0.000 |
| 210 | 0.050 |
| 240 | 0.120 |
| 270 | 0.099 |
| 300 | 0.059 |
| 330 | 0.073 |